Vibrations (calculated, gas phase, harmonic):

CC(C)CC[C@H](C)S, C7H16S:

Vibrational wavenumbers, cm⁻¹: 53, 66, 116, 179, 213, 234, 253, 262, 291, 304, 353, 373, 405, 424, 549, 643, 775, 830, 872, 915, 931, 945, 967, 985, 1036, 1055, 1088, 1116, 1166, 1185, 1203, 1228, 1278, 1311, 1329, 1356, 1374, 1400, 1402, 1410, 1414, 1423, 1482, 1489, 1497, 1500, 1502, 1502, 1512, 1519, 2704, 3014, 3023, 3024, 3027, 3029, 3031, 3056, 3066, 3077, 3095, 3101, 3105, 3108, 3110, 3122
Zero-point energy: 136.4 kcal/mol
Entropy at 298.15 K (vibrations below 60 cm^-1 counted as 60): 423.9 J/(mol K)
Rotational constants (GHz): 2.546, 0.921, 0.779

NN(C(=O)[C@H]1CCCC[C@@H]2C[C@H](O)CCS[C@]21Br)c1nnon1, C13H20BrN5O3S:

Vibrational wavenumbers, cm⁻¹: 21, 43, 52, 66, 68, 97, 119, 129, 135, 152, 154, 162, 188, 201, 213, 230, 235, 245, 257, 273, 287, 295, 308, 358, 378, 402, 418, 423, 444, 457, 471, 502, 511, 514, 579, 632, 652, 676, 678, 747, 757, 768, 788, 802, 825, 840, 866, 887, 913, 933, 942, 950, 958, 975, 1004, 1032, 1041, 1043, 1047, 1064, 1084, 1093, 1098, 1114, 1138, 1147, 1167, 1171, 1187, 1198, 1214, 1246, 1249, 1281, 1288, 1298, 1308, 1327, 1328, 1345, 1351, 1357, 1363, 1377, 1383, 1390, 1398, 1402, 1408, 1413, 1426, 1432, 1468, 1479, 1484, 1489, 1492, 1501, 1503, 1512, 1614, 1706, 1731, 3023, 3027, 3029, 3031, 3039, 3040, 3046, 3048, 3055, 3070, 3075, 3080, 3085, 3090, 3098, 3111, 3128, 3472, 3548, 3817
Zero-point energy: 217.4 kcal/mol
Entropy at 298.15 K (vibrations below 60 cm^-1 counted as 60): 651.7 J/(mol K)
Rotational constants (GHz): 0.266, 0.181, 0.158

CP(C)/C=N/Cc1ccc(C#N)cc1, C11H13N2P:

Vibrational wavenumbers, cm⁻¹: 14, 24, 46, 85, 122, 132, 153, 174, 191, 214, 247, 259, 288, 329, 363, 407, 428, 449, 529, 549, 567, 655, 682, 703, 729, 739, 785, 826, 834, 853, 860, 901, 906, 953, 971, 974, 996, 1021, 1040, 1055, 1129, 1196, 1218, 1229, 1242, 1306, 1317, 1325, 1330, 1346, 1387, 1443, 1461, 1463, 1478, 1479, 1484, 1546, 1612, 1660, 1664, 2280, 2962, 2986, 3033, 3039, 3046, 3124, 3128, 3130, 3144, 3180, 3200, 3210, 3215
Zero-point energy: 134.4 kcal/mol
Entropy at 298.15 K (vibrations below 60 cm^-1 counted as 60): 512.1 J/(mol K)
Rotational constants (GHz): 1.482, 0.224, 0.212

CP(C)/C=N\Cc1ccc(C#N)cc1, C11H13N2P:

Vibrational wavenumbers, cm⁻¹: 13, 28, 40, 84, 119, 146, 178, 187, 203, 216, 231, 263, 286, 356, 399, 406, 438, 516, 541, 550, 564, 653, 682, 706, 722, 733, 748, 824, 834, 842, 862, 875, 909, 942, 972, 974, 997, 1012, 1038, 1044, 1128, 1195, 1217, 1225, 1255, 1306, 1319, 1330, 1332, 1361, 1373, 1442, 1466, 1469, 1478, 1481, 1502, 1546, 1611, 1654, 1660, 2280, 2988, 3031, 3034, 3054, 3055, 3121, 3122, 3131, 3134, 3177, 3201, 3208, 3216
Zero-point energy: 134.7 kcal/mol
Entropy at 298.15 K (vibrations below 60 cm^-1 counted as 60): 506.5 J/(mol K)
Rotational constants (GHz): 1.470, 0.267, 0.255

Brc1ccccc1CCCc1ccccc1, C15H15Br:

Vibrational wavenumbers, cm⁻¹: 17, 34, 50, 66, 86, 144, 181, 229, 249, 295, 314, 366, 412, 416, 425, 457, 484, 522, 555, 599, 628, 666, 710, 731, 744, 759, 766, 803, 839, 861, 879, 893, 929, 966, 989, 998, 1000, 1005, 1018, 1020, 1047, 1052, 1066, 1081, 1110, 1139, 1171, 1176, 1183, 1191, 1201, 1230, 1231, 1292, 1304, 1317, 1330, 1353, 1371, 1386, 1395, 1472, 1482, 1491, 1494, 1498, 1510, 1533, 1613, 1631, 1640, 1653, 3032, 3043, 3048, 3076, 3090, 3098, 3169, 3173, 3178, 3186, 3191, 3194, 3203, 3207, 3214
Zero-point energy: 161.3 kcal/mol
Entropy at 298.15 K (vibrations below 60 cm^-1 counted as 60): 505.2 J/(mol K)
Rotational constants (GHz): 0.804, 0.216, 0.179

O=S(=O)(Nc1cnnc2cnnnc12)c1ccon1, C8H5N7O3S:

Vibrational wavenumbers, cm⁻¹: 18, 26, 41, 108, 120, 142, 170, 177, 201, 243, 295, 341, 365, 401, 412, 443, 445, 526, 545, 572, 603, 610, 617, 651, 679, 697, 701, 773, 790, 837, 848, 872, 893, 895, 921, 941, 954, 970, 973, 989, 1067, 1115, 1123, 1149, 1163, 1208, 1266, 1272, 1276, 1329, 1354, 1383, 1398, 1426, 1452, 1457, 1519, 1568, 1582, 1624, 1636, 3193, 3241, 3278, 3300, 3505
Zero-point energy: 95.3 kcal/mol
Entropy at 298.15 K (vibrations below 60 cm^-1 counted as 60): 508.4 J/(mol K)
Rotational constants (GHz): 0.630, 0.243, 0.235